Calculated positions (Å), relaxed molecules. Atoms in no particular order

atom x y z
C1 -0.251 0.036 0.286
H2 0.923 1.397 -2.653
H3 0.680 -0.766 -1.455
C4 1.982 1.598 -0.777
C5 1.014 0.227 1.097
H6 1.043 2.376 0.992
H7 -0.987 0.799 0.541
O8 -0.793 -1.250 0.658
H9 -0.908 -0.052 -1.752
H10 -2.293 -2.964 1.916
H11 -3.600 -2.914 0.706
H12 2.442 2.553 -1.037
H13 0.018 2.218 -1.395
H14 1.687 -0.610 0.895
O15 -2.843 -0.571 0.018
H16 2.703 0.816 -1.034
H17 2.615 1.658 1.292
C18 1.693 1.540 0.719
C19 -2.536 -2.801 0.868
H20 0.773 0.202 2.160
C21 -2.111 -1.420 0.461
C22 0.026 0.075 -1.206
C23 0.706 1.389 -1.584
H24 -1.986 -3.537 0.284

Bonds of each atom but hydrogen, with their lengths:
C1: C5 1.515, H7 1.090, O8 1.444, C22 1.518
C4: H12 1.091, H16 1.094, C18 1.525, C23 1.524
C5: C1 1.515, H14 1.093, C18 1.526, H20 1.090
O8: C1 1.444, C21 1.343
O15: C21 1.205
C18: C4 1.525, C5 1.526, H6 1.094, H17 1.092
C19: H10 1.088, H11 1.082, C21 1.501, H24 1.089
C21: O8 1.343, O15 1.205, C19 1.501
C22: C1 1.518, H3 1.094, H9 1.089, C23 1.527
C23: H2 1.091, C4 1.524, H13 1.094, C22 1.527

Double bond: O15=C21

SMILES: CC(=O)OC1CCCCC1

Atoms in the order of the SMILES: C19, C21, O15, O8, C1, C22, C23, C4, C18, C5

atom x y z
H1 0.713 -2.073 -3.250
H2 1.564 -1.774 -0.950
H3 0.517 1.730 3.264
H4 -1.512 0.290 -1.325
C5 1.280 -0.064 2.453
O6 2.162 1.055 -0.202
H7 -0.414 -0.905 -3.942
H8 0.057 -1.329 -0.191
C9 1.676 0.007 0.154
C10 -0.640 0.760 -1.787
H11 -0.967 1.226 -2.715
C12 0.441 -0.281 -2.051
H13 -0.905 -1.895 -2.569
H14 -3.121 0.153 2.200
H15 -1.217 -0.118 3.685
C16 -2.163 0.587 1.956
H17 0.233 1.568 1.532
H18 -2.086 1.146 1.033
C19 -1.114 0.448 2.766
C20 0.905 -0.925 -0.752
H21 1.510 -0.529 3.411
H22 -0.279 1.547 -1.125
N23 1.887 -0.523 1.439
C24 -0.067 -1.350 -3.009
H25 1.300 0.221 -2.499
C26 0.242 1.026 2.475

Bonds of each atom but hydrogen, with their lengths:
C5: H21 1.089, N23 1.268, C26 1.505
O6: C9 1.209
C9: O6 1.209, C20 1.511, N23 1.406
C10: H4 1.093, H11 1.089, C12 1.524, H22 1.090
C12: C10 1.524, C20 1.522, C24 1.523, H25 1.091
C16: H14 1.080, H18 1.082, C19 1.333
C19: H15 1.084, C16 1.333, C26 1.502
C20: H2 1.093, H8 1.094, C9 1.511, C12 1.522
N23: C5 1.268, C9 1.406
C24: H1 1.091, H7 1.090, C12 1.523, H13 1.092
C26: H3 1.093, C5 1.505, H17 1.088, C19 1.502

Double bonds: C5=N23, O6=C9, C16=C19

SMILES: C=CC/C=N\C(=O)CC(C)C

Atoms in the order of the SMILES: C16, C19, C26, C5, N23, C9, O6, C20, C12, C10, C24

atom x y z
C1 1.353 -1.089 -0.008
H2 3.278 -1.615 -1.077
H3 -1.683 2.815 -3.013
C4 2.393 0.475 -1.062
H5 -0.165 -3.644 3.666
C6 -1.559 2.209 -2.130
C7 2.826 -0.865 -0.432
C8 -2.664 1.876 -1.365
C9 -2.563 1.103 -0.217
H10 0.801 -1.588 -0.805
C11 1.038 -1.747 1.272
C12 0.332 -2.925 3.039
H13 -3.450 0.869 0.349
C14 1.192 -1.963 3.448
O15 1.634 -1.232 2.388
C16 -1.310 0.653 0.168
H17 1.578 -1.678 4.409
O18 -4.053 3.009 -2.813
O19 -4.940 2.077 -1.072
H20 0.561 2.001 -2.314
C21 0.231 -2.783 1.617
H22 1.427 0.899 0.828
H23 -1.211 0.047 1.059
C24 -0.170 0.966 -0.581
H25 3.070 1.323 -0.990
C26 1.162 0.454 -0.134
C27 -0.310 1.746 -1.728
N28 -3.985 2.357 -1.781
H29 2.101 0.333 -2.103
H30 -0.362 -3.372 0.939
H31 3.451 -0.709 0.444

Bonds of each atom but hydrogen, with their lengths:
C1: C7 1.549, H10 1.090, C11 1.473, C26 1.560
C4: C7 1.543, H25 1.087, C26 1.542, H29 1.090
C6: H3 1.078, C8 1.385, C27 1.391
C7: C1 1.549, H2 1.088, C4 1.543, H31 1.087
C8: C6 1.385, C9 1.388, N28 1.466
C9: C8 1.388, H13 1.078, C16 1.386
C11: C1 1.473, O15 1.366, C21 1.358
C12: H5 1.076, C14 1.354, C21 1.433
C14: C12 1.354, O15 1.361, H17 1.074
O15: C11 1.366, C14 1.361
C16: C9 1.386, H23 1.082, C24 1.399
O18: N28 1.223
O19: N28 1.222
C21: C11 1.358, C12 1.433, H30 1.076
C24: C16 1.399, C26 1.495, C27 1.394
C26: C1 1.560, C4 1.542, H22 1.093, C24 1.495
C27: C6 1.391, H20 1.080, C24 1.394
N28: C8 1.466, O18 1.223, O19 1.222

Double bond: O19=N28
Aromatic bonds: C6:C8, C6:C27, C8:C9, C9:C16, C11:O15, C11:C21, C12:C14, C12:C21, C14:O15, C16:C24, C24:C27

SMILES: O=[N+]([O-])c1ccc([C@@H]2CC[C@H]2c2ccco2)cc1

Atoms in the order of the SMILES: O19, N28, O18, C8, C9, C16, C24, C26, C4, C7, C1, C11, C21, C12, C14, O15, C27, C6

atom x y z
H1 2.266 -1.081 0.573
H2 2.660 0.192 -2.674
H3 -2.877 0.309 0.961
C4 1.450 -1.386 -0.085
C5 -0.987 1.295 0.899
H6 -1.542 -0.736 0.474
C7 2.197 0.888 -1.974
H8 -1.285 2.167 1.479
H9 -0.876 0.353 -2.854
C10 -1.824 0.077 1.142
H11 -0.054 -1.203 -2.985
H12 -1.978 0.408 3.267
O13 -0.358 -0.824 2.869
H14 -1.341 -0.980 -1.802
C15 0.084 1.380 0.095
H16 2.973 1.234 -1.288
C17 -1.677 -0.394 2.585
H18 0.578 2.350 0.079
H19 -2.320 -1.252 2.771
H20 0.684 -1.846 0.538
H21 1.846 1.750 -2.542
H22 0.241 -0.136 2.565
H23 1.840 -2.147 -0.765
Si24 0.794 0.073 -1.048
C25 -0.493 -0.492 -2.282

Bonds of each atom but hydrogen, with their lengths:
C4: H1 1.092, H20 1.089, H23 1.093, Si24 1.867
C5: H8 1.089, C10 1.498, C15 1.342
C7: H2 1.090, H16 1.092, H21 1.090, Si24 1.868
C10: H3 1.093, C5 1.498, H6 1.089, C17 1.525
O13: C17 1.416, H22 0.962
C15: C5 1.342, H18 1.089, Si24 1.876
C17: C10 1.525, H12 1.095, O13 1.416, H19 1.088
Si24: C4 1.867, C7 1.868, C15 1.876, C25 1.870
C25: H9 1.090, H11 1.092, H14 1.090, Si24 1.870

Double bond: C5=C15

SMILES: C[Si](C)(C)/C=C\CCO

Atoms in the order of the SMILES: C25, Si24, C4, C7, C15, C5, C10, C17, O13

atom x y z
H1 0.457 -1.243 -0.567
C2 -0.166 -0.584 0.035
H3 1.374 0.805 0.635
H4 -0.944 -0.505 2.051
H5 1.168 2.403 -1.294
O6 0.706 0.753 -2.334
C7 0.793 1.364 -1.296
H8 -0.716 -2.143 1.431
C9 0.443 0.807 0.053
C10 -0.295 -1.139 1.446
H11 0.683 -1.180 1.924
H12 -0.223 1.516 0.553
S13 -1.833 -0.590 -0.699
H14 -1.449 -0.263 -1.937

Bonds of each atom but hydrogen, with their lengths:
C2: H1 1.088, C9 1.519, C10 1.522, S13 1.821
O6: C7 1.208
C7: H5 1.105, O6 1.208, C9 1.501
C9: C2 1.519, H3 1.098, C7 1.501, H12 1.094
C10: C2 1.522, H4 1.090, H8 1.089, H11 1.089
S13: C2 1.821, H14 1.337

Double bond: O6=C7

SMILES: C[C@@H](S)CC=O

Atoms in the order of the SMILES: C10, C2, S13, C9, C7, O6

atom x y z
H1 2.967 3.389 -2.779
O2 -0.728 -2.411 1.198
C3 1.014 1.684 -1.832
C4 -1.009 -1.480 -1.291
H5 -0.944 0.999 -2.357
H6 -0.653 -2.502 -1.179
H7 -3.356 -0.292 4.079
H8 -2.435 -2.898 3.137
C9 3.146 3.470 -1.704
C10 2.209 1.361 -1.196
C11 -1.677 -1.712 0.942
H12 -1.404 -1.498 3.483
O13 -2.605 -1.321 1.809
C14 0.122 -0.500 -1.261
C15 2.365 0.110 -0.596
C16 -0.017 0.746 -1.859
O17 3.280 2.193 -1.112
C18 1.329 -0.807 -0.628
H19 -1.582 -1.388 -2.210
H20 0.873 2.641 -2.309
O21 -1.982 -1.210 -0.254
H22 1.447 -1.770 -0.149
H23 3.303 -0.120 -0.112
N24 -3.384 -1.300 4.036
H25 2.334 4.035 -1.244
H26 4.087 3.981 -1.532
C27 -2.394 -1.813 3.168
H28 -4.311 -1.584 3.756

Bonds of each atom but hydrogen, with their lengths:
O2: C11 1.206
C3: C10 1.392, C16 1.394, H20 1.079
C4: H6 1.088, C14 1.497, H19 1.087, O21 1.447
C9: H1 1.093, O17 1.414, H25 1.091, H26 1.085
C10: C3 1.392, C15 1.396, O17 1.359
C11: O2 1.206, O13 1.329, O21 1.332
O13: C11 1.329, C27 1.461
C14: C4 1.497, C16 1.389, C18 1.397
C15: C10 1.396, C18 1.384, H23 1.080
C16: C3 1.394, H5 1.082, C14 1.389
O17: C9 1.414, C10 1.359
C18: C14 1.397, C15 1.384, H22 1.082
O21: C4 1.447, C11 1.332
N24: H7 1.009, C27 1.413, H28 1.009
C27: H8 1.086, H12 1.086, O13 1.461, N24 1.413

Double bond: O2=C11
Aromatic bonds: C3:C10, C3:C16, C10:C15, C14:C16, C14:C18, C15:C18

SMILES: COc1ccc(COC(=O)OCN)cc1

Atoms in the order of the SMILES: C9, O17, C10, C15, C18, C14, C4, O21, C11, O2, O13, C27, N24, C16, C3